Vibrations, computed (isolated molecules, harmonic):

**CP(C)N1C[C@H](/C=N/O)S[C@@H]1C(F)(F)F, C7H12F3N2OPS**

Harmonic vibrations (cm^-1): 32, 52, 55, 71, 77, 140, 163, 180, 190, 204, 214, 221, 236, 267, 284, 323, 355, 362, 384, 415, 460, 487, 506, 541, 558, 606, 681, 693, 719, 752, 768, 826, 836, 860, 885, 913, 944, 965, 976, 1002, 1016, 1080, 1149, 1158, 1176, 1206, 1227, 1247, 1271, 1300, 1313, 1315, 1323, 1335, 1381, 1405, 1446, 1457, 1462, 1472, 1476, 1505, 1696, 3025, 3029, 3060, 3090, 3094, 3108, 3113, 3122, 3124, 3126, 3139, 3842
Zero-point energy: 523.3 kJ/mol
Entropy at 298.15 K (vibrations below 60 cm^-1 counted as 60): 545.7 J/(mol K)
Rotational constants (GHz): 0.623, 0.344, 0.261

**CP(C)N1C[C@H](/C=N\O)S[C@H]1C(F)(F)F, C7H12F3N2OPS**

Harmonic vibrations (cm^-1): 36, 50, 59, 73, 91, 126, 139, 178, 199, 211, 216, 230, 255, 279, 284, 341, 357, 361, 407, 425, 473, 519, 542, 558, 605, 664, 689, 708, 716, 764, 825, 829, 843, 859, 881, 888, 910, 921, 941, 966, 1014, 1058, 1128, 1151, 1176, 1191, 1205, 1241, 1289, 1311, 1312, 1320, 1324, 1334, 1366, 1386, 1405, 1459, 1463, 1472, 1480, 1510, 1692, 3026, 3030, 3071, 3091, 3095, 3106, 3114, 3134, 3139, 3141, 3193, 3844
Zero-point energy: 524.5 kJ/mol
Entropy at 298.15 K (vibrations below 60 cm^-1 counted as 60): 540.6 J/(mol K)
Rotational constants (GHz): 0.640, 0.391, 0.298